**Computed enthalpies of homolysis (isolated molecules, 298.15 K, from a machine-learned potential, ±0.5 kcal/mol)**

CC(=O)OC(F)CCO

bond	radicals formed	enthalpy of homolysis (kcal/mol)
C-F	CC(=O)O[CH]CCO + fluorine atom ([F])	117.0
O-H	CC(=O)OC(F)CC[O] + hydrogen atom ([H])	105.4
C-H	CC(=O)O[C](F)CCO + hydrogen atom ([H])	102.0
C-H	CC(=O)OC(F)[CH]CO + hydrogen atom ([H])	101.9
C-H	[CH2]C(=O)OC(F)CCO + hydrogen atom ([H])	98.6
C-C	CC(=O)O[CH]F + [CH2]CO	95.6
C-H	CC(=O)OC(F)C[CH]O + hydrogen atom ([H])	95.1
C-O	CC([O])=O + OCC[CH]F	94.9
C-O	acetyl radical (C[C]=O) + [O]C(F)CCO	94.8
C-O	[CH2]CC(F)OC(C)=O + hydroxyl radical ([OH])	94.4
C-C	methyl radical ([CH3]) + O=[C]OC(F)CCO	93.7
C-C	[CH2]C(F)OC(C)=O + [CH2]O	89.1

allyloxirane (C=CCC1CO1)

bond	radicals formed	enthalpy of homolysis (kcal/mol)
C-H	[CH]=CCC1CO1 + hydrogen atom ([H])	111.1
C-H	C=[C]CC1CO1 + hydrogen atom ([H])	108.4
C-H	C=CCC1[CH]O1 + hydrogen atom ([H])	103.7
C-H	C=CC[C]1CO1 + hydrogen atom ([H])	102.5
C-C	vinyl radical ([CH]=C) + [CH2]C1CO1	98.2
C-H	C=C[CH]C1CO1 + hydrogen atom ([H])	84.4
C-C	allyl radical ([CH2]C=C) + [CH]1CO1	81.5

CCC1=CC2CCC1C2

bond	radicals formed	enthalpy of homolysis (kcal/mol)
C-H	CCC1=[C]C2CCC1C2 + hydrogen atom ([H])	114.0
C-H	CCC1=CC2CC[C]1C2 + hydrogen atom ([H])	108.1
C-H	CCC1=C[C]2CCC1C2 + hydrogen atom ([H])	108.0
C-C	ethyl radical ([CH2]C) + [C]1=CC2CCC1C2	105.1
C-H	CCC1=CC2[CH]C1CC2 + hydrogen atom ([H])	104.6
C-H	[CH2]CC1=CC2CCC1C2 + hydrogen atom ([H])	101.9
C-H	CCC1=CC2[CH]CC1C2 + hydrogen atom ([H])	99.3
C-H	CCC1=CC2C[CH]C1C2 + hydrogen atom ([H])	99.2
C-H	C[CH]C1=CC2CCC1C2 + hydrogen atom ([H])	83.5
C-C	methyl radical ([CH3]) + [CH2]C1=CC2CCC1C2	73.7

CN(CBr)C(=O)CF

bond	radicals formed	enthalpy of homolysis (kcal/mol)
C-F	[CH2]C(=O)N(C)CBr + fluorine atom ([F])	105.2
C-H	CN([CH]Br)C(=O)CF + hydrogen atom ([H])	97.1
C-H	[CH2]N(CBr)C(=O)CF + hydrogen atom ([H])	96.0
C-H	CN(CBr)C(=O)[CH]F + hydrogen atom ([H])	95.0
C-N	methyl radical ([CH3]) + O=C(CF)[N]CBr	94.4
C-N	C[N]CBr + O=[C]CF	92.3
C-N	C[N]C(=O)CF + [CH2]Br	91.6
C-C	CN([C]=O)CBr + [CH2]F	85.0
C-Br	[CH2]N(C)C(=O)CF + bromine atom ([Br])	65.2